**Conformers, calculated (isolated molecules, atoms numbered as in the SMILES, hydrogens last, machine-learned potential, ±0.1 kcal/mol)**

c1cncc(CCCc2ccc3cccnc3c2)c1

| conformer | shape | ΔE (kcal/mol) |
| --- | --- | --- |
| 1 | C4-C5-C6-C7 -66°; C5-C6-C7-C8 -61°; C6-C7-C8-C9 -60°; C7-C8-C9-C10 -62° | 0.00 |
| 2 | C4-C5-C6-C7 64°; C5-C6-C7-C8 79°; C6-C7-C8-C9 -58°; C7-C8-C9-C10 -59° | 0.05 |
| 3 | C4-C5-C6-C7 116°; C5-C6-C7-C8 -59°; C6-C7-C8-C9 -59°; C7-C8-C9-C10 119° | 0.41 |
| 4 | C4-C5-C6-C7 116°; C5-C6-C7-C8 -63°; C6-C7-C8-C9 -62°; C7-C8-C9-C10 -63° | 0.42 |
| 5 | C4-C5-C6-C7 89°; C5-C6-C7-C8 -180°; C6-C7-C8-C9 -64°; C7-C8-C9-C10 -73° | 0.68 |

CCNC(=O)CCl

| conformer | shape | ΔE (kcal/mol) |
| --- | --- | --- |
| 1 | C1-C2-N3-C4 -79°; C2-N3-C4-O5 -2°; N3-C4-C6-Cl7 3° | 0.00 |
| 2 | C1-C2-N3-C4 139°; C2-N3-C4-O5 0°; N3-C4-C6-Cl7 1° | 0.43 |
| 3 | C1-C2-N3-C4 155°; C2-N3-C4-O5 0°; N3-C4-C6-Cl7 -4° | 0.46 |
| 4 | C1-C2-N3-C4 -109°; C2-N3-C4-O5 176°; N3-C4-C6-Cl7 70° | 5.17 |
| 5 | C1-C2-N3-C4 -157°; C2-N3-C4-O5 -175°; N3-C4-C6-Cl7 -70° | 5.44 |

15
CCNC(=O)CCl conformer 1, 0.00 kcal/mol
C -1.3277 1.6058 0.5765
C -0.2504 1.3600 -0.4665
N 0.0539 -0.0514 -0.6266
C 0.8500 -0.6880 0.2473
O 1.3909 -0.1502 1.1998
C 1.0939 -2.1737 0.0469
Cl 0.3549 -2.8957 -1.4073
H -1.5100 2.6738 0.6869
H -1.0080 1.2102 1.5379
H -2.2622 1.1245 0.2914
H -0.5550 1.7405 -1.4397
H 0.6703 1.8634 -0.1775
H -0.3648 -0.5843 -1.3677
H 2.1648 -2.3345 -0.0112
H 0.6994 -2.7004 0.9097

15
CCNC(=O)CCl conformer 2, 0.43 kcal/mol
C 2.2839 0.3140 0.3036
C 1.1254 -0.6571 0.4246
N -0.1428 0.0274 0.2582
C -1.1559 -0.5028 -0.4468
O -1.1241 -1.5865 -1.0056
C -2.4374 0.3049 -0.5678
Cl -2.4392 1.9005 0.2309
H 2.2876 0.7884 -0.6758
H 2.2233 1.0945 1.0623
H 3.2288 -0.2087 0.4389
H 1.1494 -1.1616 1.3922
H 1.1671 -1.4247 -0.3442
H -0.2869 0.9234 0.6915
H -2.6330 0.4653 -1.6227
H -3.2464 -0.2770 -0.1394

15
CCNC(=O)CCl conformer 3, 0.46 kcal/mol
C 1.4902 -0.5347 -1.7311
C 1.1942 -0.5847 -0.2457
N 0.0090 0.1955 0.0581
C -0.7426 -0.0558 1.1419
O -0.5145 -0.9416 1.9485
C -1.9763 0.8012 1.3695
Cl -2.2249 2.1343 0.2104
H 0.6588 -0.9404 -2.3051
H 1.6691 0.4887 -2.0619
H 2.3812 -1.1168 -1.9562
H 2.0441 -0.2105 0.3281
H 1.0070 -1.6030 0.0882
H -0.2366 0.9777 -0.5235
H -2.8476 0.1564 1.3170
H -1.9111 1.2338 2.3618

15
CCNC(=O)CCl conformer 4, 5.17 kcal/mol
C 1.4849 -0.3895 -1.3222
C 1.0514 -0.3271 0.1325
N -0.2542 -0.9255 0.3419
C -1.4308 -0.3228 0.6354
O -2.4755 -0.9437 0.7239
C -1.4197 1.1728 0.8974
Cl -1.0988 2.0979 -0.5958
H 2.4833 0.0293 -1.4399
H 1.5082 -1.4216 -1.6713
H 0.7933 0.1707 -1.9473
H 1.0174 0.7054 0.4681
H 1.7742 -0.8456 0.7641
H -0.3552 -1.9086 0.1443
H -2.4091 1.4454 1.2416
H -0.6695 1.4630 1.6276

CC(C)c1ccc(F)s1

| conformer | shape | ΔE (kcal/mol) |
| --- | --- | --- |
| 1 | C1-C2-C4-C5 118° | 0.00 |
| 2 | C1-C2-C4-C5 -62° | 0.91 |

18
CC(C)c1ccc(F)s1 conformer 1, 0.00 kcal/mol
C -1.7143 1.2769 -0.0286
C -0.9949 0.0126 -0.4953
C -0.7419 0.0603 -2.0012
C 0.2711 -0.2238 0.2740
C 0.5893 -1.2818 1.0724
C 1.8887 -1.1994 1.6622
C 2.5094 -0.0605 1.2774
F 3.7274 0.3431 1.6305
S 1.5732 0.9234 0.2205
H -2.6642 1.3897 -0.5509
H -1.1095 2.1605 -0.2379
H -1.9069 1.2468 1.0424
H -1.6333 -0.8482 -0.2791
H -0.1114 0.9134 -2.2560
H -1.6821 0.1650 -2.5424
H -0.2407 -0.8432 -2.3446
H -0.0899 -2.1054 1.2364
H 2.3300 -1.9295 2.3203

18
CC(C)c1ccc(F)s1 conformer 2, 0.91 kcal/mol
C -1.6126 -1.3440 -0.0276
C -0.9194 -0.1969 0.7050
C -0.2146 -0.6995 1.9633
C 0.0453 0.5185 -0.2017
C 1.1605 0.0357 -0.8230
C 1.8475 1.0054 -1.6148
C 1.2139 2.2013 -1.5590
F 1.5757 3.3251 -2.1738
S -0.1941 2.1892 -0.5735
H -2.3408 -1.8273 0.6236
H -0.8837 -2.0948 -0.3343
H -2.1258 -0.9880 -0.9192
H -1.6839 0.5231 1.0082
H 0.5586 -1.4225 1.7021
H 0.2591 0.1202 2.5009
H -0.9239 -1.1893 2.6304
H 1.4922 -0.9872 -0.7229
H 2.7459 0.8312 -2.1838

COC(=O)[C@H](O)C(F)(F)F

| conformer | shape | ΔE (kcal/mol) |
| --- | --- | --- |
| 1 | C1-O2-C3-O4 2°; O2-C3-C5-O6 -168°; C3-C5-O6-H15 -15°; C3-C5-C7-F8 173°; hydrogen bond O6-H···O4 2.05 Å | 0.00 |
| 2 | C1-O2-C3-O4 0°; O2-C3-C5-O6 31°; C3-C5-O6-H15 -43°; C3-C5-C7-F8 66° | 2.22 |

15
COC(=O)[C@H](O)C(F)(F)F conformer 1, 0.00 kcal/mol
C 1.9627 -0.2690 -1.5456
O 0.8264 -0.6547 -0.7522
C -0.0507 0.3123 -0.5401
O 0.0208 1.4325 -0.9780
C -1.2198 -0.1234 0.3349
O -2.2170 0.8440 0.2981
C -0.7610 -0.3350 1.7788
F -1.8035 -0.5688 2.5675
F 0.0683 -1.3754 1.8778
F -0.1243 0.7422 2.2453
H 1.6334 0.0688 -2.5237
H 2.5714 -1.1604 -1.6265
H 2.5059 0.5293 -1.0487
H -1.6037 -1.0814 -0.0178
H -1.8089 1.6391 -0.0698

15
COC(=O)[C@H](O)C(F)(F)F conformer 2, 2.22 kcal/mol
C -0.5749 -1.7580 -1.6504
O -0.2445 -1.1123 -0.4106
C 0.4983 -0.0085 -0.5417
O 0.8852 0.4414 -1.5839
C 0.7811 0.6166 0.8204
O 0.8521 -0.3110 1.8600
C -0.2739 1.6784 1.1329
F -1.4806 1.1223 1.2875
F 0.0252 2.3174 2.2589
F -0.3606 2.5789 0.1553
H -1.1585 -2.6282 -1.3776
H -1.1519 -1.0830 -2.2756
H 0.3337 -2.0462 -2.1709
H 1.7366 1.1311 0.7512
H 0.1326 -0.9389 1.7443

CS(=O)(=O)/C=N/C(=O)Cc1cccs1

| conformer | shape | ΔE (kcal/mol) |
| --- | --- | --- |
| 1 | C1-S2-C5-N6 -12°; C5-N6-C7-O8 -95°; N6-C7-C9-C10 -66°; C7-C9-C10-C11 100° | 0.00 |
| 2 | C1-S2-C5-N6 0°; C5-N6-C7-O8 -81°; N6-C7-C9-C10 -60°; C7-C9-C10-C11 -73° | 0.45 |
| 3 | C1-S2-C5-N6 3°; C5-N6-C7-O8 -68°; N6-C7-C9-C10 -51°; C7-C9-C10-C11 -78° | 0.54 |

CS(=O)(=O)/C=N\C(=O)Cc1cccs1

| conformer | shape | ΔE (kcal/mol) |
| --- | --- | --- |
| 1 | C1-S2-C5-N6 -84°; C5-N6-C7-O8 81°; N6-C7-C9-C10 8°; C7-C9-C10-C11 88° | 0.00 |
| 2 | C1-S2-C5-N6 -85°; C5-N6-C7-O8 82°; N6-C7-C9-C10 3°; C7-C9-C10-C11 -95° | 0.35 |
| 3 | C1-S2-C5-N6 -82°; C5-N6-C7-O8 79°; N6-C7-C9-C10 172°; C7-C9-C10-C11 -86° | 0.49 |
| 4 | C1-S2-C5-N6 -82°; C5-N6-C7-O8 79°; N6-C7-C9-C10 173°; C7-C9-C10-C11 102° | 0.69 |
| 5 | C1-S2-C5-N6 -83°; C5-N6-C7-O8 80°; N6-C7-C9-C10 -89°; C7-C9-C10-C11 110° | 1.32 |